Geometry (computed, gas phase, Å, at the energy minimum):

28
C8H15N3O2
C -0.4975 0.1706 2.1361
C 0.7284 -3.9009 -2.7157
C 1.1126 -3.4224 -1.3499
C 0.0106 0.2905 -0.2198
H -0.6462 -1.3383 0.7827
O 1.7313 -4.0506 -0.5412
H -0.5382 2.0472 3.1874
H 1.1069 -4.9107 -2.8253
H 1.0811 0.1141 -0.0345
H 0.3609 2.2695 -0.9916
H -0.1557 4.2282 2.0260
H 0.5564 -0.0098 2.3968
H 0.2217 4.3132 0.4485
O 0.7242 -2.1569 -0.9795
H -0.3516 -3.8791 -2.8347
H -0.9139 0.2606 -2.2671
N -0.3394 3.8087 1.1233
H -1.8408 1.8436 2.0105
H -1.3045 1.9691 -0.4749
H -1.1125 -0.3616 2.8600
N -0.8190 -0.3411 0.8054
H 1.1460 -3.2492 -3.4787
C -0.7808 1.6618 2.1946
H 1.0943 2.2405 1.3609
C -0.2559 1.7891 -0.2271
C 0.0283 2.3963 1.1375
N -0.0162 -1.4719 -1.9760
C -0.3305 -0.3103 -1.5538

Structure: CC(=O)O/N=C\[C@H]1C[C@@H](N)CCN1

25
C8H12ClN3S
H -3.1670 -1.7127 0.3169
N 0.6172 4.2439 0.0345
H -0.6262 -2.5987 -0.8533
H 2.4796 -2.0551 1.5436
H -0.0322 4.1299 -0.7386
C -0.6992 1.6906 0.1614
H -1.3021 2.5611 0.3756
C 1.4172 0.6652 -0.2218
C 1.8951 -2.7188 0.9119
H 0.9057 -2.8742 1.3348
H -2.8682 -3.0694 -0.7596
C 0.6817 1.8267 0.0511
N 1.3307 3.0487 0.2622
C 0.8130 -0.5837 -0.3757
Cl 3.1369 0.8192 -0.3564
H -2.9478 -1.4237 -1.4158
S 1.7618 -2.0236 -0.7538
H -2.3984 0.4056 0.1139
H 2.4069 -3.6737 0.8145
C -0.5894 -0.6971 -0.2448
H 0.0794 4.4591 0.8625
C -2.6148 -2.0305 -0.5672
N -1.1905 -1.9419 -0.3355
C -1.3246 0.4591 0.0167
H 2.2352 3.0942 -0.1772

Structure: CNc1ccc(NN)c(Cl)c1SC

33
C12H20O
C 0.2005 -0.1602 -1.5105
H 0.7036 -0.0984 1.9017
O 0.6711 -4.0561 -0.5698
C 0.5839 -0.5037 -0.1168
H 0.9385 2.2569 2.7102
H -0.5681 -1.1029 -3.3640
H 1.4436 2.7482 0.3061
H -0.5698 0.5878 -1.6054
H -0.0740 3.6481 0.2078
H -1.9910 1.2162 -0.2838
H 1.1908 0.7081 -3.3046
H 0.5380 -2.1856 -2.4128
H -0.9949 -2.4714 1.5858
H -1.5432 -3.8698 0.6105
C -0.1179 2.1726 2.4522
H 2.2594 -0.3870 -2.3172
C 0.3121 -3.0358 -0.0236
C -0.2880 1.6577 1.0207
C 1.2553 -0.1008 -2.5932
C -1.0570 -2.8998 0.5858
H -2.2734 0.8797 1.4218
H -1.6454 -2.2057 -0.0161
H 1.6665 -1.8741 1.1019
H -0.5904 1.4979 3.1675
C 0.3806 2.6642 0.0791
H -2.2534 2.5484 0.8415
H -0.5745 3.1569 2.5606
C 1.2487 -1.8404 0.0928
C 0.3648 0.2892 0.9444
H 2.0695 -2.0112 -0.6047
C 0.2176 -1.1782 -2.6280
C -1.7896 1.5671 0.7270
H 0.2857 2.3823 -0.9667

Structure: CC(=O)C/C(=C/C(C)(C)C)C1CC1

33
C12H20O
H -0.8549 -2.8584 -2.9045
C -1.9753 1.6055 0.5955
H -0.8795 -1.3210 2.0939
H 1.1305 1.2430 1.2873
H -0.1677 0.7730 3.4064
H 2.6701 -0.8072 -0.8635
H -1.8984 -1.1285 0.6704
C 2.1762 0.1563 -0.8343
H 2.6278 2.1644 -0.0114
H -1.9483 -2.9038 -1.5321
H -2.9393 1.6698 1.1036
H -0.4122 2.3742 2.7014
H 1.7659 1.7664 -2.3028
C 0.0246 -2.2390 -1.0493
C -1.5992 -0.6633 1.6076
C 2.5414 1.1005 -1.9524
C 0.3618 0.6972 0.7493
C 0.7611 0.0886 -0.3735
C -0.8353 1.3725 2.7864
H 0.1433 -0.5515 -2.3123
O 0.8424 -2.7129 -0.2945
H -1.5808 2.6155 0.4844
C -0.9221 -3.1024 -1.8443
C -1.0079 0.7360 1.4049
H -1.1734 -0.4878 -1.1729
H -2.4889 -0.5984 2.2365
H -0.6885 -4.1504 -1.6864
C 3.0536 1.3352 -0.5554
H 3.2353 0.7627 -2.7070
H -1.7966 1.4500 3.2955
H 4.0984 1.1509 -0.3591
C -0.1182 -0.7403 -1.2652
H -2.1461 1.2033 -0.4024

Structure: CC(=O)C/C(=C\C(C)(C)C)C1CC1

23
C9H11NOS
C 0.9073 -0.3174 0.4981
C 0.7170 3.2903 1.6323
H 1.7496 -0.6381 -0.1228
C 1.0246 1.1667 0.7374
C 0.4227 1.9023 1.7233
H -1.6893 -3.5827 -1.5459
C -0.4515 -1.2315 -1.3845
N -1.7039 -3.0312 -2.3939
C 1.5391 3.5802 0.5813
H 0.4572 -1.4513 -1.9362
H 1.9227 4.5404 0.2820
H 2.0647 -0.8356 2.3177
H -2.5374 -3.2917 -2.9029
H -1.2869 -0.4897 0.3920
C 1.0773 -0.9924 1.8488
C -1.7326 -1.6077 -2.0561
H -2.5724 -1.3163 -1.4160
O 0.2155 -1.6227 2.4069
H -0.2094 1.4636 2.4823
S 1.9548 2.1722 -0.2977
C -0.3820 -0.6904 -0.1701
H 0.3406 4.0356 2.3154
H -1.8276 -1.0527 -2.9915

Structure: NC/C=C/[C@H](C=O)c1cccs1

23
C9H11NOS
H -1.3606 -1.8001 -3.1124
C -0.6266 -1.5014 -2.3807
H -1.6340 1.0310 0.6992
S 1.5616 -0.7364 -1.3055
H 1.8419 0.5828 2.0711
H -1.6272 2.7225 1.1451
C 0.2710 1.7713 1.3458
N -0.9357 2.3175 -0.7694
H -0.3921 1.6140 -1.2563
H 0.7902 2.6807 1.6291
C -1.0468 1.9470 0.6453
C 0.6638 -1.1875 -2.6931
H -0.4218 3.1851 -0.8577
H -1.8506 -1.5644 -0.5326
H 0.7261 -2.8897 1.5239
O 2.0401 -1.7648 2.5503
H -0.7137 -0.8524 1.6023
C 0.8735 0.6043 1.5886
C 0.2011 -0.9647 -0.2733
C -0.8894 -1.3764 -0.9883
H 1.1333 -1.1893 -3.6619
C 1.0921 -1.8906 1.8192
C 0.3038 -0.7387 1.2114

Structure: NC/C=C\[C@H](C=O)c1cccs1